# Calculated conformers of CS(=O)(=O)[C@]1(/C=C(\F)[N+](=O)[O-])C[C@@H](NO)CCN1 (gas phase, atoms numbered as in the SMILES, hydrogens last, ±0.1 kcal/mol)

conformer,shape,energy above the lowest (kcal/mol)
1,C1-S2-C5-C6 43°; S2-C5-C6-C7 90°; C6-C7-N9-O10 4°; C12-C13-N14-O15 52°; C13-N14-O15-H27 124°; S2 on C5 axial; C6 on C5 equatorial; N14 on C13 equatorial,0.00
2,C1-S2-C5-C6 -70°; S2-C5-C6-C7 103°; C6-C7-N9-O10 -3°; C12-C13-N14-O15 180°; C13-N14-O15-H27 122°; S2 on C5 axial; C6 on C5 equatorial; N14 on C13 equatorial,0.65
3,C1-S2-C5-C6 58°; S2-C5-C6-C7 -88°; C6-C7-N9-O10 3°; C12-C13-N14-O15 -50°; C13-N14-O15-H27 -124°,1.04
4,C1-S2-C5-C6 -58°; S2-C5-C6-C7 -82°; C6-C7-N9-O10 -8°; C12-C13-N14-O15 72°; C13-N14-O15-H27 -128°; S2 on C5 axial; C6 on C5 equatorial; N14 on C13 equatorial,1.41
5,C1-S2-C5-C6 -56°; S2-C5-C6-C7 -82°; C6-C7-N9-O10 -6°; C12-C13-N14-O15 -54°; C13-N14-O15-H27 -121°; S2 on C5 axial; C6 on C5 equatorial; N14 on C13 equatorial,1.51